Bond lengths and angles (computed, gas phase, atoms numbered as in the SMILES, hydrogens last)

**CC(=O)C[C@@H]1CC[C@@H](CN)C1**

bond	length (Å)
C1-C2	1.508
C2=O3	1.212
C2-C4	1.514
C4-C5	1.513
C5-C6	1.527
C6-C7	1.531
C7-C8	1.547
C8-C9	1.525
C9-N10	1.463
C8-C11	1.545
C11-C5	1.530

angle	value (degrees)
C1-C2-O3	121.6
C1-C2-C4	116.3
O3-C2-C4	122.1
C2-C4-C5	113.9
C4-C5-C6	114.7
C4-C5-C11	114.2
C6-C5-C11	102.0
C5-C6-C7	103.0
C6-C7-C8	105.6
C7-C8-C9	112.7
C7-C8-C11	105.1
C9-C8-C11	112.5
C8-C9-N10	111.4
C8-C11-C5	105.3

**CC(=O)C[C@@H]1CC[C@@H](N(C)C)C1**

bond	length (Å)
C1-C2	1.508
C2=O3	1.212
C2-C4	1.514
C4-C5	1.516
C5-C6	1.531
C6-C7	1.523
C7-C8	1.530
C8-N9	1.457
N9-C10	1.453
N9-C11	1.453
C8-C12	1.542
C12-C5	1.545

angle	value (degrees)
C1-C2-O3	121.7
C1-C2-C4	116.4
O3-C2-C4	121.9
C2-C4-C5	113.8
C4-C5-C6	113.5
C4-C5-C12	113.7
C6-C5-C12	104.6
C5-C6-C7	103.3
C6-C7-C8	102.8
C7-C8-N9	113.9
C7-C8-C12	104.2
N9-C8-C12	112.4
C8-N9-C10	110.4
C8-N9-C11	111.2

**CC(=O)C[C@@H]1CC[C@@H](NC(C)=O)C1**

bond	length (Å)
C1-C2	1.507
C2=O3	1.212
C2-C4	1.514
C4-C5	1.516
C5-C6	1.540
C6-C7	1.524
C7-C8	1.527
C8-N9	1.445
N9-C10	1.357
C10-C11	1.509
C10=O12	1.220
C8-C13	1.532
C13-C5	1.548

angle	value (degrees)
C1-C2-O3	121.8
C1-C2-C4	116.4
O3-C2-C4	121.8
C2-C4-C5	113.8
C4-C5-C6	112.9
C4-C5-C13	113.4
C6-C5-C13	105.1
C5-C6-C7	104.1
C6-C7-C8	101.4
C7-C8-N9	115.6
C7-C8-C13	104.0
N9-C8-C13	112.3
C8-N9-C10	121.7
N9-C10-C11	115.9

**CC(=O)C[C@@H]1CC[C@H](NC(C)=O)C1**

bond	length (Å)
C1-C2	1.506
C2=O3	1.215
C2-C4	1.513
C4-C5	1.522
C5-C6	1.537
C6-C7	1.526
C7-C8	1.532
C8-N9	1.451
N9-C10	1.353
C10-C11	1.510
C10=O12	1.222
C8-C13	1.537
C13-C5	1.552

angle	value (degrees)
C1-C2-O3	120.9
C1-C2-C4	115.7
O3-C2-C4	123.4
C2-C4-C5	117.5
C4-C5-C6	115.1
C4-C5-C13	115.3
C6-C5-C13	105.3
C5-C6-C7	103.2
C6-C7-C8	102.9
C7-C8-N9	111.1
C7-C8-C13	103.7
N9-C8-C13	109.9
C8-N9-C10	121.2
N9-C10-C11	115.5